## Conformers, calculated (gas phase, atoms numbered as in the SMILES, hydrogens last, ±0.1 kcal/mol)

### C[Si@@](CC#Cc1ccccc1)(CCCO)c1nnn[nH]1

conformer: shape | ΔE (kcal/mol)
- 1: C1-Si2-C3-C4 141°; C1-Si2-C12-C13 141°; Si2-C12-C13-C14 75°; C12-C13-C14-O15 -66°; C13-C14-O15-H37 103°; hydrogen bond N20-H···O15 1.89 Å | 0.00
- 2: C1-Si2-C3-C4 -179°; C1-Si2-C12-C13 -169°; Si2-C12-C13-C14 -62°; C12-C13-C14-O15 -53°; C13-C14-O15-H37 -64°; hydrogen bond N20-H···O15 1.86 Å | 0.20
- 3: C1-Si2-C3-C4 66°; C1-Si2-C12-C13 -176°; Si2-C12-C13-C14 -138°; C12-C13-C14-O15 64°; C13-C14-O15-H37 -180°; hydrogen bond N20-H···O15 1.90 Å | 1.08
- 4: C1-Si2-C3-C4 75°; C1-Si2-C12-C13 157°; Si2-C12-C13-C14 67°; C12-C13-C14-O15 -74°; C13-C14-O15-H37 176°; hydrogen bond N20-H···O15 1.97 Å | 1.42
- 5: C1-Si2-C3-C4 -61°; C1-Si2-C12-C13 43°; Si2-C12-C13-C14 66°; C12-C13-C14-O15 56°; C13-C14-O15-H37 156°; hydrogen bond N20-H···O15 1.94 Å | 2.55

### C[Si@@](CC#N)(CS(C)(=O)=O)NS(=O)(=O)c1nnns1

- 1: C1-Si2-C3-C4 72°; C1-Si2-C6-S7 69°; Si2-C6-S7-C8 178°; C1-Si2-N11-S12 77°; Si2-N11-S12-O13 -146°; hydrogen bond N11-H···O10 2.03 Å | 0.00
- 2: C1-Si2-C3-C4 -51°; C1-Si2-C6-S7 41°; Si2-C6-S7-C8 167°; C1-Si2-N11-S12 -177°; Si2-N11-S12-O13 -159° | 0.55
- 3: C1-Si2-C3-C4 -50°; C1-Si2-C6-S7 -176°; Si2-C6-S7-C8 -172°; C1-Si2-N11-S12 44°; Si2-N11-S12-O13 -167°; hydrogen bond N11-H···O9 2.10 Å | 1.98
- 4: C1-Si2-C3-C4 63°; C1-Si2-C6-S7 46°; Si2-C6-S7-C8 161°; C1-Si2-N11-S12 166°; Si2-N11-S12-O13 11° | 2.45

### C[Si@@](C/C=N/O)(CC(F)F)c1cc[nH]c1CO

- 1: C1-Si2-C3-C4 157°; Si2-C3-C4-N5 94°; C4-N5-O6-H24 171°; C1-Si2-C7-C8 -48°; Si2-C7-C8-F9 -57°; hydrogen bond O17-H···N5 2.00 Å | 0.00
- 2: C1-Si2-C3-C4 -83°; Si2-C3-C4-N5 93°; C4-N5-O6-H24 -174°; C1-Si2-C7-C8 -72°; Si2-C7-C8-F9 -65°; hydrogen bond O17-H···O6 1.99 Å | 0.51
- 3: C1-Si2-C3-C4 -63°; Si2-C3-C4-N5 1°; C4-N5-O6-H24 177°; C1-Si2-C7-C8 164°; Si2-C7-C8-F9 58°; hydrogen bond O17-H···N5 1.93 Å | 0.90
- 4: C1-Si2-C3-C4 42°; Si2-C3-C4-N5 98°; C4-N5-O6-H24 -178°; C1-Si2-C7-C8 150°; Si2-C7-C8-F9 59° | 2.31
- 5: C1-Si2-C3-C4 57°; Si2-C3-C4-N5 94°; C4-N5-O6-H24 -178°; C1-Si2-C7-C8 -176°; Si2-C7-C8-F9 -69° | 3.07